# Conformers (computed, isolated molecules, atoms numbered as in the SMILES, hydrogens last, machine-learned potential, ±0.1 kcal/mol)

## O=[N+]([O-])C/C(O)=N\O

conformer	shape	relative energy (kcal/mol)
1	O1-N2-C4-C5 26°; N2-C4-C5-O6 -108°; C4-C5-O6-H11 178°; C5-N7-O8-H12 -177°	0.00
2	O1-N2-C4-C5 128°; N2-C4-C5-O6 51°; C4-C5-O6-H11 -20°; C5-N7-O8-H12 178°; hydrogen bond O6-H···O3 1.88 Å	1.76
3	O1-N2-C4-C5 -77°; N2-C4-C5-O6 84°; C4-C5-O6-H11 -178°; C5-N7-O8-H12 -179°	1.81

## O=[N+]([O-])c1ccc(/C(CC2CC2)=N/O)cc1

conformer	shape	relative energy (kcal/mol)
1	O1-N2-C4-C5 -178°; C6-C7-C8-C9 -8°; C7-C8-C9-C10 -75°; C8-C9-C10-C11 -149°; C8-N13-O14-H26 178°	0.00
2	O1-N2-C4-C5 -179°; C6-C7-C8-C9 16°; C7-C8-C9-C10 70°; C8-C9-C10-C11 149°; C8-N13-O14-H26 -178°	0.02
3	O1-N2-C4-C5 179°; C6-C7-C8-C9 -35°; C7-C8-C9-C10 -92°; C8-C9-C10-C11 82°; C8-N13-O14-H26 177°	0.37
4	O1-N2-C4-C5 -180°; C6-C7-C8-C9 5°; C7-C8-C9-C10 -100°; C8-C9-C10-C11 87°; C8-N13-O14-H26 179°	0.59

## O=[N+]([O-])c1ccc(/C(CC2CC2)=N\O)cc1

conformer	shape	relative energy (kcal/mol)
1	O1-N2-C4-C5 0°; C6-C7-C8-C9 -127°; C7-C8-C9-C10 61°; C8-C9-C10-C11 78°; C8-N13-O14-H26 177°	0.00
2	O1-N2-C4-C5 0°; C6-C7-C8-C9 -123°; C7-C8-C9-C10 67°; C8-C9-C10-C11 -85°; C8-N13-O14-H26 177°	0.09

## O=[N+]([O-])c1ccc(/C(CCF)=N/O)cc1

conformer	shape	relative energy (kcal/mol)
1	O1-N2-C4-C5 1°; C6-C7-C8-C9 26°; C7-C8-C9-C10 -104°; C8-C9-C10-F11 67°; C8-N12-O13-H22 179°	0.00
2	O1-N2-C4-C5 -1°; C6-C7-C8-C9 -29°; C7-C8-C9-C10 -93°; C8-C9-C10-F11 178°; C8-N12-O13-H22 177°	1.44
3	O1-N2-C4-C5 178°; C6-C7-C8-C9 -153°; C7-C8-C9-C10 63°; C8-C9-C10-F11 61°; C8-N12-O13-H22 -180°	1.96

## O=[N+]([O-])c1ccc(/C(CCF)=N\O)cc1

conformer	shape	relative energy (kcal/mol)
1	O1-N2-C4-C5 0°; C6-C7-C8-C9 -59°; C7-C8-C9-C10 -56°; C8-C9-C10-F11 -58°; C8-N12-O13-H22 -179°	0.00
2	O1-N2-C4-C5 0°; C6-C7-C8-C9 -129°; C7-C8-C9-C10 177°; C8-C9-C10-F11 -179°; C8-N12-O13-H22 177°	0.26
3	O1-N2-C4-C5 -178°; C6-C7-C8-C9 44°; C7-C8-C9-C10 -110°; C8-C9-C10-F11 66°; C8-N12-O13-H22 177°	0.28
4	O1-N2-C4-C5 179°; C6-C7-C8-C9 -53°; C7-C8-C9-C10 -79°; C8-C9-C10-F11 64°; C8-N12-O13-H22 -176°	0.63

## O=[N+]([O-])c1ccc(C/C(=N/O)[C@H]2CO2)cc1

conformer	shape	relative energy (kcal/mol)
1	O1-N2-C4-C5 0°; C6-C7-C8-C9 -114°; C7-C8-C9-N10 -107°; C9-N10-O11-H21 178°; C8-C9-C12-C13 -65°	0.00
2	O1-N2-C4-C5 179°; C6-C7-C8-C9 -76°; C7-C8-C9-N10 102°; C9-N10-O11-H21 179°; C8-C9-C12-C13 -68°	0.58